# Calculated bonds broken and formed (gas phase, 298.15 K, bond dissociation enthalpies in kJ/mol, machine-learned potential, ±2 kJ/mol)

CC(=O)CC=CCF + N -> CN + O=CCC=CCF: ΔH 78.1 kJ/mol
  broken: C-C in CC(=O)CC=CCF 354.4, N-H in N 448.6
  formed: C-N in CN 352.4, C-H in O=CCC=CCF 372.5